**Vibrations of CO[C@H]1CC[C@H](C(C)C)S[C@H]1Cc1ccccc1, C16H24OS (computed, gas phase, harmonic)**

Vibrational wavenumbers, cm⁻¹: 19, 39, 46, 64, 78, 92, 110, 151, 169, 194, 214, 222, 235, 240, 255, 270, 312, 336, 361, 391, 411, 416, 447, 477, 493, 502, 544, 552, 629, 634, 694, 710, 730, 766, 822, 842, 855, 862, 910, 920, 932, 946, 965, 974, 983, 986, 1002, 1008, 1019, 1034, 1050, 1056, 1094, 1104, 1108, 1143, 1149, 1157, 1171, 1182, 1185, 1192, 1198, 1217, 1228, 1237, 1247, 1275, 1295, 1301, 1317, 1335, 1343, 1358, 1363, 1368, 1372, 1377, 1395, 1410, 1416, 1426, 1479, 1484, 1487, 1493, 1496, 1498, 1503, 1504, 1510, 1516, 1518, 1533, 1632, 1654, 2982, 2997, 3005, 3014, 3020, 3030, 3040, 3042, 3047, 3050, 3058, 3075, 3094, 3099, 3104, 3110, 3115, 3122, 3136, 3159, 3172, 3184, 3193, 3206
Zero-point energy: 232.0 kcal/mol
Entropy at 298.15 K (vibrations below 60 cm^-1 counted as 60): 580.6 J/(mol K)
Rotational constants (GHz): 0.456, 0.301, 0.199